## Isomers (calculated, isolated molecules, 298.15 K)

### C12H16S (±0.6 kcal/mol)

isomer: enthalpy above the lowest of these (kcal/mol)
- S[C@@H]1CC[C@@H](c2ccccc2)CC1: 0.0
- S[C@H]1CC[C@@H](Cc2ccccc2)C1: 5.8
- c1csc([C@H]2C[C@@H]3CCC[C@H]2C3)c1: 6.8
- CS[C@H]1CC[C@@H](c2ccccc2)C1: 8.3
- CC[C@H]1C=CCC[C@@H]1c1cccs1: 17.5
- CS[C@H]1CC[C@@H]1Cc1ccccc1: 24.7
- C=CC[C@H]1CC[C@H](c2cccs2)C1: 25.3
- c1csc([C@H]2CC[C@H](C3CC3)C2)c1: 31.2
- CC(C)(C)[C@H]1C=C(c2cccs2)C1: 36.3
- CC(C)[C@H]1C[C@H]1/C=C/c1cccs1: 38.3
- CC(C)/C=C/[C@H]1C[C@H]1c1cccs1: 41.3
- CC(C)/C(=C/c1cccs1)C1CC1: 41.6

### C12H20BrN3O2 (±0.3 kcal/mol)

- NN[C@]1(NC(=O)C2CCCCC2)C[C@H](C=O)[C@H]1Br: 0.0
- NN[C@]1(NC(=O)C2CCCCC2)C[C@@H](C=O)[C@H]1Br: 0.2
- NN[C@]1(NC(=O)C2CCCCC2)C[C@H](C=O)[C@@H]1Br: 1.2
- NN[C@]1(NC(=O)C2CCCCC2)C[C@@H](C=O)[C@@H]1Br: 2.0

### C10H12OS (±0.5 kcal/mol)

- Oc1cccc2c1CCSCC2: 0.0
- O/C(=C\S)CCc1ccccc1: 9.5
- CO[C@H]1C[C@H](S)c2ccccc21: 11.3
- Cc1ccc(CO/C=C\S)cc1: 24.7
- COC/C=C/c1cccc(S)c1: 28.6
- O/C(=C\C1CC1)Cc1cccs1: 38.1
- CS/C=C(/c1ccco1)C1CC1: 48.9
- C=C[C@H](C#CC)S/C=C/C(C)=O: 68.5

### C10H8N6O3S (±0.9 kcal/mol)

- CC(=O)Nc1ccn(C(=O)Oc2snc(N)c2C#N)n1: 0.0
- CS(=O)(=O)c1ccc(C#N)c(C(=O)Nc2cnn[nH]2)n1: 30.7
- NS(=O)(=O)c1cc(Oc2ccc3n[nH]cc3c2)nnn1: 65.3
- COC(=O)[C@H](N)C#Cc1nccn1C(=O)c1nnns1: 75.0

### C8H15NO4 (±0.2 kcal/mol)

- COCC/N=C(\COC(C)=O)OC: 0.0
- COCC/N=C(/COC(C)=O)OC: 5.1

### C8H10N2O (±0.5 kcal/mol)

- CCc1cncc(C(N)=O)c1: 0.0
- CC(=O)NCc1ccccn1: 2.6
- CN(C)c1cnccc1C=O: 35.4
- CO[C@H]1N[C@@H]1c1ccncc1: 52.5